Conformers (calculated, isolated molecules, atoms numbered as in the SMILES, hydrogens last, ±0.4 kJ/mol)

c1cc2nncc(Nc3ccc4c(c3)CCNC4)c2cn1

conformer: shape | ΔE (kJ/mol)
1: C6-C7-N8-C9 -5°; C7-N8-C9-C10 134° | 0.0
2: C6-C7-N8-C9 -4°; C7-N8-C9-C10 -49° | 0.4
3: C6-C7-N8-C9 6°; C7-N8-C9-C10 -136° | 0.5
4: C6-C7-N8-C9 134°; C7-N8-C9-C10 164° | 5.0
5: C6-C7-N8-C9 -136°; C7-N8-C9-C10 22° | 5.7

c1cc2nnsc2cc1/N=N/C1CCCC1

1: C8-C9-N10-N11 -180°; N10-N11-C12-C13 127° | 0.0
2: C8-C9-N10-N11 -179°; N10-N11-C12-C13 126° | 1.4
3: C8-C9-N10-N11 -8°; N10-N11-C12-C13 -118° | 2.0

c1cc2nocc2nc1CC1CC1

1: N8-C9-C10-C11 106°; C9-C10-C11-C12 -78° | 0.0
2: N8-C9-C10-C11 -98°; C9-C10-C11-C12 -158° | 0.3
3: N8-C9-C10-C11 -7°; C9-C10-C11-C12 -155° | 2.7
4: N8-C9-C10-C11 91°; C9-C10-C11-C12 -42° | 3.3

c1cc2nocc2nc1/N=N/[C@H]1CCCNC1

1: N8-C9-N10-N11 178°; N10-N11-C12-C13 120°; N11 on C12 equatorial | 0.0
2: N8-C9-N10-N11 -164°; N10-N11-C12-C13 131°; N11 on C12 equatorial | 0.5
3: N8-C9-N10-N11 -173°; N10-N11-C12-C13 115°; N11 on C12 axial | 2.1
4: N8-C9-N10-N11 -178°; N10-N11-C12-C13 109°; N11 on C12 axial | 2.1
5: N8-C9-N10-N11 173°; N10-N11-C12-C13 -119°; N11 on C12 equatorial | 6.7

c1cc2oncc2c2c1CCCCCC2

conformer: shape; ΔE (kJ/mol)
1: differs in other angles; 0.0
2: differs in other angles; 17.6
3: differs in other angles; 23.9

c1cc2sncc2c2c1CCCC2

1: differs in other angles; 0.0
2: differs in other angles; 13.2